Bond lengths and angles, calculated (isolated molecules, atoms numbered as in the SMILES, hydrogens last)

**F/C=C/c1ccc(F)cc1**

bond	length (Å)
F1-C2	1.341
C2=C3	1.328
C3-C4	1.468
C4:C5	1.398
C5:C6	1.388
C6:C7	1.383
C7-F8	1.343
C7:C9	1.382
C9:C10	1.389
C10:C4	1.397

angle	value (degrees)
F1-C2-C3	121.1
C2-C3-C4	123.6
C3-C4-C5	122.2
C3-C4-C10	119.4
C5-C4-C10	118.4
C4-C5-C6	121.1
C5-C6-C7	118.6
C6-C7-F8	118.9
C6-C7-C9	122.1
F8-C7-C9	119.0
C7-C9-C10	118.5
C9-C10-C4	121.3

**F/C=C\c1ccc(F)cc1**

bond	length (Å)
F1-C2	1.343
C2=C3	1.331
C3-C4	1.463
C4:C5	1.401
C5:C6	1.388
C6:C7	1.383
C7-F8	1.343
C7:C9	1.382
C9:C10	1.388
C10:C4	1.399

angle	value (degrees)
F1-C2-C3	123.3
C2-C3-C4	129.7
C3-C4-C5	123.8
C3-C4-C10	117.9
C5-C4-C10	118.3
C4-C5-C6	120.8
C5-C6-C7	119.0
C6-C7-F8	118.9
C6-C7-C9	122.1
F8-C7-C9	119.0
C7-C9-C10	118.3
C9-C10-C4	121.6

**O/N=C(/CF)CC(F)(F)F**

bond	length (Å)
O1-N2	1.391
N2=C3	1.278
C3-C4	1.495
C4-F5	1.390
C3-C6	1.501
C6-C7	1.509
C7-F8	1.343
C7-F9	1.333
C7-F10	1.336

angle	value (degrees)
O1-N2-C3	112.3
N2-C3-C4	115.3
N2-C3-C6	125.1
C4-C3-C6	119.6
C3-C4-F5	108.9
C3-C6-C7	112.6
C6-C7-F8	111.6
C6-C7-F9	112.4
C6-C7-F10	110.7
F8-C7-F9	107.1
F8-C7-F10	107.2
F9-C7-F10	107.6

**O/N=C(\CF)CC(F)(F)F**

bond	length (Å)
O1-N2	1.400
N2=C3	1.277
C3-C4	1.502
C4-F5	1.383
C3-C6	1.498
C6-C7	1.511
C7-F8	1.336
C7-F9	1.336
C7-F10	1.338

angle	value (degrees)
O1-N2-C3	110.9
N2-C3-C4	123.1
N2-C3-C6	116.3
C4-C3-C6	120.6
C3-C4-F5	109.6
C3-C6-C7	112.2
C6-C7-F8	110.7
C6-C7-F9	111.8
C6-C7-F10	112.1
F8-C7-F9	107.5
F8-C7-F10	107.5
F9-C7-F10	107.1